**Computed conformers (isolated molecules, atoms numbered as in the SMILES, hydrogens last, ±0.4 kJ/mol)**

**CN[C@H]1[C@H]2CCCC[C@H]2SC[C@@H]1/N=N\c1cnc2ccccc2n1**

conformer: shape | ΔE (kJ/mol)
1: C1-N2-C3-C4 139°; C11-C12-N13-N14 125°; N13-N14-C15-C16 -119°; N2 on C3 equatorial; C5 on C4 axial; C8 on C9 equatorial; N13 on C12 equatorial; C3 on C4 equatorial; S10 on C9 axial; hydrogen bond N2-H···N24 2.19 Å | 0.0
2: C1-N2-C3-C4 161°; C11-C12-N13-N14 144°; N13-N14-C15-C16 -103°; N2 on C3 axial; C5 on C4 equatorial; C8 on C9 axial; N13 on C12 axial; C3 on C4 axial; S10 on C9 equatorial | 31.1

**CN[C@H]1[C@H]2CCCC[C@@H]2SC[C@H]1/N=N/c1cnc2ccccc2n1**

1: C1-N2-C3-C4 97°; C11-C12-N13-N14 -116°; N13-N14-C15-C16 30° | 0.0
2: C1-N2-C3-C4 164°; C11-C12-N13-N14 -128°; N13-N14-C15-C16 15° | 1.0
3: C1-N2-C3-C4 165°; C11-C12-N13-N14 -121°; N13-N14-C15-C16 25° | 1.3
4: C1-N2-C3-C4 93°; C11-C12-N13-N14 -121°; N13-N14-C15-C16 -142°; hydrogen bond N2-H···N13 2.25 Å | 1.6
5: C1-N2-C3-C4 67°; C11-C12-N13-N14 -27°; N13-N14-C15-C16 21° | 1.8

**COCC(=O)O[C@H](C)CB(O)O**

1: C1-O2-C3-C4 179°; O2-C3-C4-O5 -149°; C3-C4-O6-C7 -171°; C4-O6-C7-C8 -82°; O6-C7-C9-B10 -54°; hydrogen bond O12-H···O2 2.11 Å | 0.0
2: C1-O2-C3-C4 73°; O2-C3-C4-O5 -161°; C3-C4-O6-C7 180°; C4-O6-C7-C8 -82°; O6-C7-C9-B10 -59° | 11.3
3: C1-O2-C3-C4 76°; O2-C3-C4-O5 -173°; C3-C4-O6-C7 177°; C4-O6-C7-C8 -84°; O6-C7-C9-B10 -173° | 16.8
4: C1-O2-C3-C4 -73°; O2-C3-C4-O5 165°; C3-C4-O6-C7 -178°; C4-O6-C7-C8 -82°; O6-C7-C9-B10 -172° | 24.9
5: C1-O2-C3-C4 179°; O2-C3-C4-O5 -178°; C3-C4-O6-C7 -180°; C4-O6-C7-C8 -81°; O6-C7-C9-B10 -172° | 29.7

**COC(=O)[C@](O)(C#N)CC(N)=O**

1: C1-O2-C3-O4 -6°; O2-C3-C5-O6 -173°; C3-C5-O6-H16 -10°; C3-C5-C9-C10 -57°; C5-C9-C10-N11 -141°; hydrogen bond O6-H···O4 2.01 Å | 0.0
2: C1-O2-C3-O4 0°; O2-C3-C5-O6 32°; C3-C5-O6-H16 66°; C3-C5-C9-C10 -61°; C5-C9-C10-N11 159°; hydrogen bond O6-H···O12 1.93 Å | 4.5
3: C1-O2-C3-O4 -8°; O2-C3-C5-O6 161°; C3-C5-O6-H16 16°; C3-C5-C9-C10 55°; C5-C9-C10-N11 85°; hydrogen bond O6-H···O4 2.04 Å | 9.3

**N#Cc1ccc(C[C@H](CN)CO)cc1**

1: C5-C6-C7-C8 -91°; C6-C7-C8-C9 -174°; C7-C8-C9-N10 -66°; C8-C9-N10-H22 -165°; C7-C8-C11-O12 53°; hydrogen bond O12-H···N10 2.02 Å | 0.0
2: C5-C6-C7-C8 110°; C6-C7-C8-C9 -56°; C7-C8-C9-N10 -63°; C8-C9-N10-H22 77°; C7-C8-C11-O12 57°; hydrogen bond O12-H···N10 2.00 Å | 4.0
3: C5-C6-C7-C8 69°; C6-C7-C8-C9 -171°; C7-C8-C9-N10 177°; C8-C9-N10-H22 -72°; C7-C8-C11-O12 -170°; hydrogen bond O12-H···N10 1.98 Å | 5.7
4: C5-C6-C7-C8 94°; C6-C7-C8-C9 -62°; C7-C8-C9-N10 -50°; C8-C9-N10-H22 -60°; C7-C8-C11-O12 63°; hydrogen bond N10-H···O12 2.21 Å | 11.5
5: C5-C6-C7-C8 -103°; C6-C7-C8-C9 -176°; C7-C8-C9-N10 -179°; C8-C9-N10-H22 -162°; C7-C8-C11-O12 63° | 12.4

**CC(C)(C)[C@]12CCNCC[C@H]1[C@H](NN)C2**

1: C1-C2-C5-C6 -166°; C11-C12-N13-N14 -180°; C12-N13-N14-H37 -31° | 0.0
2: C1-C2-C5-C6 -45°; C11-C12-N13-N14 -62°; C12-N13-N14-H37 153° | 1.9
3: C1-C2-C5-C6 -71°; C11-C12-N13-N14 179°; C12-N13-N14-H37 84° | 17.4
4: C1-C2-C5-C6 48°; C11-C12-N13-N14 76°; C12-N13-N14-H37 84° | 19.8